# Conformers of CN(CN)[C@]12C[C@H](S(N)(=O)=O)[C@@H](CNc3ccc[nH]3)O[C@@H]1CCO2, computed (gas phase, atoms numbered as in the SMILES, hydrogens last, machine-learned potential, ±0.004 eV)

conformer: shape, ΔE (eV)
1: C1-N2-C3-N4 62°; N2-C3-N4-H30 -65°; C1-N2-C5-C6 153°; C6-C7-S8-N9 61°; C7-S8-N9-H35 -136°; hydrogen bond N19-H···O10 2.26 Å, 0.000
2: C1-N2-C3-N4 68°; N2-C3-N4-H30 -65°; C1-N2-C5-C6 -87°; C6-C7-S8-N9 22°; C7-S8-N9-H35 -93°; N2 on C5 axial; O24 on C5 equatorial; S8 on C7 axial; C13 on C12 axial; C22 on C21 equatorial; hydrogen bond N4-H···O11 2.20 Å, 0.104
3: C1-N2-C3-N4 76°; N2-C3-N4-H30 51°; C1-N2-C5-C6 60°; C6-C7-S8-N9 56°; C7-S8-N9-H35 120°, 0.146
4: C1-N2-C3-N4 73°; N2-C3-N4-H30 71°; C1-N2-C5-C6 65°; C6-C7-S8-N9 51°; C7-S8-N9-H35 123°, 0.197